# Calculated conformers (isolated molecules, atoms numbered as in the SMILES, hydrogens last, ±0.1 kcal/mol)

## CS(=O)(=O)C/C=C/B(O)O

{"conformer": "1", "shape": "C1-S2-C5-C6 -67°; S2-C5-C6-C7 117°; C6-C7-B8-O9 2°; C7-B8-O9-H18 0°; C7-B8-O10-H19 180°", "energy_above_the_lowest_kcal_per_mol": 0.00}
{"conformer": "2", "shape": "C1-S2-C5-C6 62°; S2-C5-C6-C7 -120°; C6-C7-B8-O9 178°; C7-B8-O9-H18 -1°; C7-B8-O10-H19 180°", "energy_above_the_lowest_kcal_per_mol": 0.24}
{"conformer": "3", "shape": "C1-S2-C5-C6 -56°; S2-C5-C6-C7 -85°; C6-C7-B8-O9 2°; C7-B8-O9-H18 -180°; C7-B8-O10-H19 0°", "energy_above_the_lowest_kcal_per_mol": 0.79}

## COC(=O)c1nnc(S)c(S)c1CC(C)C

{"conformer": "1", "shape": "C1-O2-C3-O4 2°; O2-C3-C5-N6 47°; N7-C8-S9-H20 6°; C8-C10-S11-H21 23°; C10-C12-C13-C14 -82°", "energy_above_the_lowest_kcal_per_mol": 0.00}
{"conformer": "2", "shape": "C1-O2-C3-O4 -2°; O2-C3-C5-N6 -46°; N7-C8-S9-H20 -6°; C8-C10-S11-H21 -24°; C10-C12-C13-C14 106°", "energy_above_the_lowest_kcal_per_mol": 0.27}
{"conformer": "3", "shape": "C1-O2-C3-O4 2°; O2-C3-C5-N6 27°; N7-C8-S9-H20 -5°; C8-C10-S11-H21 -31°; C10-C12-C13-C14 96°", "energy_above_the_lowest_kcal_per_mol": 0.58}
{"conformer": "4", "shape": "C1-O2-C3-O4 1°; O2-C3-C5-N6 108°; N7-C8-S9-H20 -6°; C8-C10-S11-H21 -26°; C10-C12-C13-C14 76°", "energy_above_the_lowest_kcal_per_mol": 1.56}

## CC(C)(CC(F)(F)F)S[C@@H]1CC[C@@](O)(Cl)[C@@H]1O

{"conformer": "1", "shape": "C1-C2-C4-C5 -48°; C2-C4-C5-F6 70°; C1-C2-S9-C10 -50°; C2-S9-C10-C11 -148°; C12-C13-O14-H31 -151°; hydrogen bond O14-H···O17 1.99 Å", "energy_above_the_lowest_kcal_per_mol": 0.00}
{"conformer": "2", "shape": "C1-C2-C4-C5 49°; C2-C4-C5-F6 -70°; C1-C2-S9-C10 44°; C2-S9-C10-C11 -167°; C12-C13-O14-H31 -84°; hydrogen bond O14-H···O17 2.12 Å", "energy_above_the_lowest_kcal_per_mol": 2.40}
{"conformer": "3", "shape": "C1-C2-C4-C5 77°; C2-C4-C5-F6 71°; C1-C2-S9-C10 -51°; C2-S9-C10-C11 -153°; C12-C13-O14-H31 -86°; hydrogen bond O14-H···O17 2.12 Å", "energy_above_the_lowest_kcal_per_mol": 2.78}
{"conformer": "4", "shape": "C1-C2-C4-C5 -71°; C2-C4-C5-F6 -76°; C1-C2-S9-C10 -179°; C2-S9-C10-C11 -151°; C12-C13-O14-H31 -86°; hydrogen bond O14-H···O17 2.12 Å", "energy_above_the_lowest_kcal_per_mol": 3.04}
{"conformer": "5", "shape": "C1-C2-C4-C5 -176°; C2-C4-C5-F6 -172°; C1-C2-S9-C10 -159°; C2-S9-C10-C11 -151°; C12-C13-O14-H31 -85°; hydrogen bond O14-H···O17 2.12 Å", "energy_above_the_lowest_kcal_per_mol": 3.13}

## CC(C)(CC(F)(F)F)S[C@@H]1CC[C@](O)(Cl)[C@H]1O

{"conformer": "1", "shape": "C1-C2-C4-C5 47°; C2-C4-C5-F6 51°; C1-C2-S9-C10 58°; C2-S9-C10-C11 -126°; C12-C13-O14-H31 158°; hydrogen bond O14-H···O17 2.21 Å", "energy_above_the_lowest_kcal_per_mol": 0.00}
{"conformer": "2", "shape": "C1-C2-C4-C5 47°; C2-C4-C5-F6 175°; C1-C2-S9-C10 176°; C2-S9-C10-C11 -118°; C12-C13-O14-H31 163°; hydrogen bond O14-H···O17 2.16 Å", "energy_above_the_lowest_kcal_per_mol": 0.85}
{"conformer": "3", "shape": "C1-C2-C4-C5 72°; C2-C4-C5-F6 -173°; C1-C2-S9-C10 177°; C2-S9-C10-C11 -108°; C12-C13-O14-H31 161°; hydrogen bond O14-H···O17 2.17 Å", "energy_above_the_lowest_kcal_per_mol": 0.93}
{"conformer": "4", "shape": "C1-C2-C4-C5 -175°; C2-C4-C5-F6 178°; C1-C2-S9-C10 -79°; C2-S9-C10-C11 -174°; C12-C13-O14-H31 155°; hydrogen bond O14-H···O17 2.19 Å", "energy_above_the_lowest_kcal_per_mol": 0.95}
{"conformer": "5", "shape": "C1-C2-C4-C5 -166°; C2-C4-C5-F6 69°; C1-C2-S9-C10 -66°; C2-S9-C10-C11 -94°; C12-C13-O14-H31 155°; hydrogen bond O14-H···O17 2.18 Å", "energy_above_the_lowest_kcal_per_mol": 1.76}

## CN(C)[C@@H]1CC(=O)N1

{"conformer": "1", "shape": "C1-N2-C4-C5 -82°", "energy_above_the_lowest_kcal_per_mol": 0.00}
{"conformer": "2", "shape": "C1-N2-C4-C5 -74°", "energy_above_the_lowest_kcal_per_mol": 0.51}

## C=C[C@@H](N/C=C/SC)OC

{"conformer": "1", "shape": "C1-C2-C3-N4 20°; C2-C3-N4-C5 -152°; C3-N4-C5-C6 -159°; C5-C6-S7-C8 -115°; C2-C3-O9-C10 171°", "energy_above_the_lowest_kcal_per_mol": 0.00}
{"conformer": "2", "shape": "C1-C2-C3-N4 21°; C2-C3-N4-C5 -175°; C3-N4-C5-C6 5°; C5-C6-S7-C8 -111°; C2-C3-O9-C10 -71°", "energy_above_the_lowest_kcal_per_mol": 0.87}
{"conformer": "3", "shape": "C1-C2-C3-N4 113°; C2-C3-N4-C5 -78°; C3-N4-C5-C6 -12°; C5-C6-S7-C8 -117°; C2-C3-O9-C10 167°", "energy_above_the_lowest_kcal_per_mol": 1.12}
{"conformer": "4", "shape": "C1-C2-C3-N4 105°; C2-C3-N4-C5 -84°; C3-N4-C5-C6 146°; C5-C6-S7-C8 119°; C2-C3-O9-C10 170°", "energy_above_the_lowest_kcal_per_mol": 1.16}
{"conformer": "5", "shape": "C1-C2-C3-N4 107°; C2-C3-N4-C5 -86°; C3-N4-C5-C6 148°; C5-C6-S7-C8 -111°; C2-C3-O9-C10 170°", "energy_above_the_lowest_kcal_per_mol": 1.45}